# Reaction thermochemistry, calculated (isolated molecules, 298.15 K, ±0.03 eV)

reaction	heat of reaction (eV)
C=CNC(Br)C=C + C=CC=C → C=CC(Br)NC1CC=CCC1	-1.662
C=CNC(C#CC)C=C + C=CC=C → C=CNC(C#CC)C1CC=CCC1	-1.761